# Reaction thermochemistry (calculated, gas phase, 298.15 K, ±0.6 kcal/mol)

| reaction | reaction enthalpy (kcal/mol) |
| --- | --- |
| COC(=O)c1c[nH]cn1 + ClCl = COC(=O)c1c[nH]c(Cl)n1 + Cl | -27.0 |
| COC(=O)c1c[nH]cn1 + C = COC=O + Cc1c[nH]cn1 | 7.8 |
| C=CC1COC(O)C1 + ClCl = C=CC1COC(O)C1Cl + Cl | -29.0 |
| C=CC1COC(O)C1 = C=CC1COC(=O)C1 + [H][H] | 4.0 |